Bond lengths and angles (calculated, gas phase, atoms numbered as in the SMILES, hydrogens last)

CC(=O)/C=C\C=C\c1ccc([N+](=O)[O-])cc1

{"bond": "C1-C2", "length_angstrom": 1.507}
{"bond": "C2=O3", "length_angstrom": 1.218}
{"bond": "C2-C4", "length_angstrom": 1.482}
{"bond": "C4=C5", "length_angstrom": 1.350}
{"bond": "C5-C6", "length_angstrom": 1.444}
{"bond": "C6=C7", "length_angstrom": 1.348}
{"bond": "C7-C8", "length_angstrom": 1.461}
{"bond": "C8:C9", "length_angstrom": 1.400}
{"bond": "C9:C10", "length_angstrom": 1.387}
{"bond": "C10:C11", "length_angstrom": 1.385}
{"bond": "C11-N12", "length_angstrom": 1.466}
{"bond": "N12=O13", "length_angstrom": 1.223}
{"bond": "N12-O14", "length_angstrom": 1.222}
{"bond": "C11:C15", "length_angstrom": 1.389}
{"bond": "C15:C16", "length_angstrom": 1.384}
{"bond": "C16:C8", "length_angstrom": 1.403}

{"angle": "C1-C2-O3", "value_degrees": 121.3}
{"angle": "C1-C2-C4", "value_degrees": 115.2}
{"angle": "O3-C2-C4", "value_degrees": 123.5}
{"angle": "C2-C4-C5", "value_degrees": 126.3}
{"angle": "C4-C5-C6", "value_degrees": 127.0}
{"angle": "C5-C6-C7", "value_degrees": 120.8}
{"angle": "C6-C7-C8", "value_degrees": 126.0}
{"angle": "C7-C8-C9", "value_degrees": 118.7}
{"angle": "C7-C8-C16", "value_degrees": 122.6}
{"angle": "C9-C8-C16", "value_degrees": 118.6}
{"angle": "C8-C9-C10", "value_degrees": 121.3}
{"angle": "C9-C10-C11", "value_degrees": 118.3}
{"angle": "C10-C11-N12", "value_degrees": 118.9}
{"angle": "C10-C11-C15", "value_degrees": 122.2}

CC(=O)/C=C/C=C/c1cccs1

{"bond": "C1-C2", "length_angstrom": 1.510}
{"bond": "C2=O3", "length_angstrom": 1.218}
{"bond": "C2-C4", "length_angstrom": 1.473}
{"bond": "C4=C5", "length_angstrom": 1.347}
{"bond": "C5-C6", "length_angstrom": 1.442}
{"bond": "C6=C7", "length_angstrom": 1.348}
{"bond": "C7-C8", "length_angstrom": 1.445}
{"bond": "C8:C9", "length_angstrom": 1.375}
{"bond": "C9:C10", "length_angstrom": 1.418}
{"bond": "C10:C11", "length_angstrom": 1.366}
{"bond": "C11:S12", "length_angstrom": 1.712}
{"bond": "S12:C8", "length_angstrom": 1.726}

{"angle": "C1-C2-O3", "value_degrees": 121.0}
{"angle": "C1-C2-C4", "value_degrees": 119.2}
{"angle": "O3-C2-C4", "value_degrees": 119.8}
{"angle": "C2-C4-C5", "value_degrees": 124.5}
{"angle": "C4-C5-C6", "value_degrees": 123.7}
{"angle": "C5-C6-C7", "value_degrees": 122.7}
{"angle": "C6-C7-C8", "value_degrees": 126.1}
{"angle": "C7-C8-C9", "value_degrees": 126.4}
{"angle": "C7-C8-S12", "value_degrees": 123.0}
{"angle": "C9-C8-S12", "value_degrees": 110.5}
{"angle": "C8-C9-C10", "value_degrees": 113.2}
{"angle": "C9-C10-C11", "value_degrees": 112.2}
{"angle": "C10-C11-S12", "value_degrees": 111.9}
{"angle": "C11-S12-C8", "value_degrees": 92.1}